## Computed isomers (isolated molecules, 298.15 K)

### C10H9NO4 (±0.2 kcal/mol)

isomer: relative enthalpy (kcal/mol)
O=C1OC[C@H](c2ccccc2)[C@@H]1[N+](=O)[O-]: 1.4
O=C1OC[C@H](c2ccccc2)[C@H]1[N+](=O)[O-]: 0.0

### C9H10O (±0.5 kcal/mol)

C=C[C@@H]1C=C[C@H](C=O)C=C1: 0.0
C#CC[C@@H]1C=C[C@H](O)C=C1: 20.3
C#C[C@@H]1C=C[C@H](OC)C=C1: 34.0
CC#CC1=C[C@H]1CC(C)=O: 49.3
CC[C@H]1C=C1c1ccco1: 25.8
CC#C[C@@H]1C=C[C@H](O)C=C1: 19.0
C#C[C@H]1C=CCC[C@@H]1C=O: 13.5
CCC1=C[C@H]1c1ccco1: 26.1

### C15H17NO (±0.3 kcal/mol)

CC(=O)[C@@H]1CC[C@@H](c2ccc(C#N)cc2)CC1: 0.0
CC(=O)[C@@H]1CC[C@H](c2ccc(C#N)cc2)CC1: 0.2

### C5H10FN (±0.17 kcal/mol)

N[C@H]1CCC[C@H]1F: 0.3
N[C@H]1CCC[C@@H]1F: 0.0

### C5H5N7O2S (±0.7 kcal/mol)

O=S(=O)(Nc1cncnn1)c1cnn[nH]1: 18.7
O=S(=O)(Nc1c[nH]nn1)c1ccnnn1: 36.7
O=S(=O)(Nc1nccnn1)c1ncn[nH]1: 0.0

### C6H7F3O2 (±0.2 kcal/mol)

CC(=O)[C@H](O)/C=C/C(F)(F)F: 0.0
CC(=O)[C@H](O)/C=C\C(F)(F)F: 3.2

### C6H8BrNO3 (±0.2 kcal/mol)

COC[C@H]1C(=O)NC(=O)[C@H]1Br: 1.6
COC[C@H]1C(=O)NC(=O)[C@@H]1Br: 0.0

### C3H6N2O2 (±0.17 kcal/mol)

C/C(N)=C/[N+](=O)[O-]: 0.0
C/C(N)=C\[N+](=O)[O-]: 6.7